Conformers, calculated (isolated molecules, atoms numbered as in the SMILES, hydrogens last, ±0.4 kJ/mol)

O=C(Cc1ccc(C(F)(F)F)cc1)/N=C\Br

conformer	shape	relative energy (kJ/mol)
1	O1-C2-C3-C4 113°; C2-C3-C4-C5 -84°; C6-C7-C8-F9 -95°; O1-C2-N14-C15 -78°	0.00
2	O1-C2-C3-C4 117°; C2-C3-C4-C5 -85°; C6-C7-C8-F9 -142°; O1-C2-N14-C15 -79°	0.12
3	O1-C2-C3-C4 17°; C2-C3-C4-C5 -80°; C6-C7-C8-F9 -108°; O1-C2-N14-C15 -92°	3.76
4	O1-C2-C3-C4 -4°; C2-C3-C4-C5 86°; C6-C7-C8-F9 -143°; O1-C2-N14-C15 -90°	3.91

O=C(Cc1ccc(C(F)(F)F)cc1)/N=C/CF

conformer	shape	relative energy (kJ/mol)
1	O1-C2-C3-C4 -108°; C2-C3-C4-C5 73°; C6-C7-C8-F9 -153°; O1-C2-N14-C15 69°; N14-C15-C16-F17 -145°	0.00
2	O1-C2-C3-C4 114°; C2-C3-C4-C5 -78°; C6-C7-C8-F9 -79°; O1-C2-N14-C15 -58°; N14-C15-C16-F17 146°	0.17
3	O1-C2-C3-C4 -113°; C2-C3-C4-C5 79°; C6-C7-C8-F9 38°; O1-C2-N14-C15 62°; N14-C15-C16-F17 -146°	0.22
4	O1-C2-C3-C4 -118°; C2-C3-C4-C5 -95°; C6-C7-C8-F9 -71°; O1-C2-N14-C15 58°; N14-C15-C16-F17 -147°	0.35
5	O1-C2-C3-C4 -94°; C2-C3-C4-C5 81°; C6-C7-C8-F9 -96°; O1-C2-N14-C15 -47°; N14-C15-C16-F17 146°	2.70

O=C(Cc1ccc(C(F)(F)F)cc1)/N=C\CF

conformer	shape	relative energy (kJ/mol)
1	O1-C2-C3-C4 109°; C2-C3-C4-C5 -83°; C6-C7-C8-F9 -88°; O1-C2-N14-C15 -68°; N14-C15-C16-F17 -163°	0.00
2	O1-C2-C3-C4 -105°; C2-C3-C4-C5 -94°; C6-C7-C8-F9 -144°; O1-C2-N14-C15 68°; N14-C15-C16-F17 161°	0.03
3	O1-C2-C3-C4 -152°; C2-C3-C4-C5 -86°; C6-C7-C8-F9 -162°; O1-C2-N14-C15 91°; N14-C15-C16-F17 0°	2.83

O=C(Cc1ccc(C(F)(F)F)cc1)/N=C\CO

conformer	shape	relative energy (kJ/mol)
1	O1-C2-C3-C4 -156°; C2-C3-C4-C5 -95°; C6-C7-C8-F9 -82°; O1-C2-N14-C15 79°; N14-C15-C16-O17 4°; hydrogen bond O17-H···O1 2.21 Å	0.00
2	O1-C2-C3-C4 -103°; C2-C3-C4-C5 -97°; C6-C7-C8-F9 -142°; O1-C2-N14-C15 62°; N14-C15-C16-O17 -83°; hydrogen bond O17-H···O1 2.08 Å	5.60
3	O1-C2-C3-C4 103°; C2-C3-C4-C5 -79°; C6-C7-C8-F9 -72°; O1-C2-N14-C15 -62°; N14-C15-C16-O17 83°; hydrogen bond O17-H···O1 2.09 Å	5.64
4	O1-C2-C3-C4 113°; C2-C3-C4-C5 95°; C6-C7-C8-F9 -165°; O1-C2-N14-C15 -78°; N14-C15-C16-O17 -128°	5.91

O=C(Cc1ccc(Cl)cc1)/N=C/C1CC1

conformer	shape	relative energy (kJ/mol)
1	O1-C2-C3-C4 -111°; C2-C3-C4-C5 -94°; O1-C2-N11-C12 52°; N11-C12-C13-C14 149°	0.00
2	O1-C2-C3-C4 114°; C2-C3-C4-C5 96°; O1-C2-N11-C12 -48°; N11-C12-C13-C14 -149°	0.09
3	O1-C2-C3-C4 -114°; C2-C3-C4-C5 -101°; O1-C2-N11-C12 56°; N11-C12-C13-C14 149°	0.12
4	O1-C2-C3-C4 16°; C2-C3-C4-C5 -65°; O1-C2-N11-C12 -43°; N11-C12-C13-C14 -149°	3.64
5	O1-C2-C3-C4 13°; C2-C3-C4-C5 118°; O1-C2-N11-C12 -38°; N11-C12-C13-C14 -33°	4.69

O=C(Cc1ccc(Cl)cc1)/N=C\C1CC1

conformer	shape	relative energy (kJ/mol)
1	O1-C2-C3-C4 110°; C2-C3-C4-C5 97°; O1-C2-N11-C12 -78°; N11-C12-C13-C14 154°	0.00
2	O1-C2-C3-C4 -131°; C2-C3-C4-C5 -80°; O1-C2-N11-C12 74°; N11-C12-C13-C14 -56°	15.28
3	O1-C2-C3-C4 -113°; C2-C3-C4-C5 -86°; O1-C2-N11-C12 83°; N11-C12-C13-C14 -78°	15.96